Electron affinities of radicals (computed, gas phase, 298.15 K, machine-learned potential, ±0.5 kcal/mol)

radical: anion, electron affinity (kcal/mol)
CO[C]1CC(O)CCC1=O: CO[C-]1CC(O)CCC1=O, 34.9
COC1CC(O)C[CH]C1=O: COC1CC(O)C[CH-]C1=O, 43.1
COC1CC([O])CCC1=O: COC1CC([O-])CCC1=O, 58.0
[C]#Cc1cccnc1SC: [C-]#Cc1cccnc1SC, 77.8
[O]C(=O)c1cnccc1Cc1ncc[nH]1: O=C([O-])c1cnccc1Cc1ncc[nH]1, 103.2